Tautomeric equilibria, computed (isolated molecules, 298.15 K, ±0.3 to 0.7 kcal/mol):

tautomer A	tautomer B	ΔH (A to B) (kcal/mol)	ΔG (A to B) (kcal/mol)	B at equilibrium (%)
NNc1cc(O)on1	NN=C1CC(=O)ON1	-2.8	-2.8	>99
NNc1cc(O)on1	NNC1=NOC(=O)C1	-7.5	-7.6	>99
NNc1cc(O)on1	NNc1cc(=O)o[nH]1	-1.0	-0.9	83
NNc1cc(O)on1	NN=c1cc(O)o[nH]1	13.4	13.4	<1
NNc1cc2ccccc2cn1	NN=c1cc2ccccc2c[nH]1	16.2	15.9	<1
NNc1ccc(S)nc1	NNc1ccc(=S)[nH]c1	2.5	2.9	<1
NNc1ccc[nH]1	NN=C1CC=CN1	1.8	2.2	2
NNc1ccc[nH]1	NNC1=NC=CC1	3.6	3.8	<1
NNc1ccccc1NC(=O)c1ccccc1	NNc1ccccc1N=C(O)c1ccccc1	8.0	7.7	<1
NNc1ccccn1	NN=c1cccc[nH]1	9.1	8.7	<1